**Computed enthalpies of homolysis (isolated molecules, 298.15 K, ±0.5 kcal/mol)**

**C=Cc1ccccc1C=O**

| bond | radicals formed | enthalpy of homolysis (kcal/mol) |
| --- | --- | --- |
| C-H | C=Cc1ccccc1[C]=O + [H] | 89.5 |
| C-C | C=Cc1[c]cccc1 + [CH]=O | 96.2 |
| C-H | C=[C]c1ccccc1C=O + [H] | 100.9 |
| C-H | [CH]=Cc1ccccc1C=O + [H] | 110.5 |
| C-H | C=Cc1[c]cccc1C=O + [H] | 112.3 |
| C-H | C=Cc1c[c]ccc1C=O + [H] | 112.7 |
| C-H | C=Cc1ccc[c]c1C=O + [H] | 113.1 |
| C-H | C=Cc1cc[c]cc1C=O + [H] | 113.3 |
| C-C | [CH]=C + O=Cc1[c]cccc1 | 114.2 |

**C=Cc1ccccc1CC**

| bond | radicals formed | enthalpy of homolysis (kcal/mol) |
| --- | --- | --- |
| C-C | [CH2]c1ccccc1C=C + [CH3] | 77.2 |
| C-H | C=Cc1ccccc1[CH]C + [H] | 87.4 |
| C-C | C=Cc1[c]cccc1 + [CH2]C | 100.4 |
| C-H | C=[C]c1ccccc1CC + [H] | 101.2 |
| C-H | [CH2]Cc1ccccc1C=C + [H] | 101.3 |
| C-H | [CH]=Cc1ccccc1CC + [H] | 110.9 |
| C-H | C=Cc1[c]cccc1CC + [H] | 111.8 |
| C-H | C=Cc1ccc[c]c1CC + [H] | 112.3 |
| C-H | C=Cc1c[c]ccc1CC + [H] | 112.6 |
| C-H | C=Cc1cc[c]cc1CC + [H] | 112.7 |
| C-C | [CH]=C + CCc1[c]cccc1 | 114.4 |